## Computed geometry and vibrations (gas phase, Å, at the energy minimum)

### CC[P@@]([C@@H]1CCS[C@@H](N)CC1)[C@H](NC)NN, C10H25N4PS

41
C10H25N4PS
H 1.91 -3.42 -1.61
N 1.70 -3.09 -0.68
C -1.23 3.67 1.14
H 2.34 1.29 -0.21
H -3.23 3.90 0.85
H 0.69 1.85 1.41
H 2.36 0.01 1.94
H -1.10 -3.04 -0.16
H -0.59 -2.76 -3.04
N 1.46 -4.24 0.12
H -2.37 1.89 -0.76
H 2.76 -0.18 -1.10
H -1.52 -0.13 0.75
P 0.58 -1.20 0.92
H 3.91 0.53 0.03
H -2.32 1.87 1.53
H 0.90 -1.42 -1.53
N -2.47 4.40 1.30
S -0.62 3.54 -0.59
C -0.87 -3.36 -2.18
C 2.85 0.33 -0.14
H 1.69 -4.00 1.08
H -1.49 2.54 2.90
H -0.25 -4.27 -2.20
N -0.72 -2.57 -0.97
C -0.51 0.26 0.55
C -0.24 1.32 1.63
H -1.91 -3.65 -2.30
C -1.38 2.32 1.84
H -0.88 -0.05 -1.52
H 0.48 -4.49 0.11
H 0.51 0.99 -1.23
H -0.44 4.24 1.62
H -2.41 5.30 0.84
C -0.51 0.76 -0.90
H 2.92 -1.42 1.12
C 2.30 -0.53 1.00
H -0.07 0.79 2.57
C -1.37 1.99 -1.17
H -1.48 2.13 -2.24
C 0.63 -2.10 -0.71

Vibrational wavenumbers, cm⁻¹: 38, 51, 62, 65, 87, 96, 113, 140, 158, 189, 198, 221, 230, 241, 255, 259, 278, 281, 296, 321, 328, 338, 358, 372, 418, 443, 455, 458, 521, 614, 646, 657, 689, 698, 721, 743, 755, 797, 819, 860, 884, 900, 949, 962, 976, 987, 1001, 1019, 1027, 1052, 1056, 1067, 1081, 1116, 1126, 1135, 1148, 1154, 1157, 1167, 1175, 1233, 1252, 1256, 1267, 1290, 1292, 1306, 1316, 1320, 1332, 1346, 1370, 1372, 1386, 1396, 1409, 1413, 1452, 1456, 1462, 1482, 1483, 1493, 1498, 1502, 1505, 1510, 1518, 1529, 1664, 1686, 2985, 3002, 3020, 3024, 3037, 3039, 3040, 3043, 3046, 3059, 3070, 3074, 3082, 3083, 3094, 3103, 3108, 3123, 3126, 3427, 3492, 3525, 3534, 3557, 3581
Zero-point energy: 9.948 eV
Entropy at 298.15 K (vibrations below 60 cm^-1 counted as 60): 597.2 J/(mol K)
Rotational constants (GHz): 0.802, 0.217, 0.203

### CC[P@@]([C@H]1CCS[C@@H](N)CC1)[C@H](NC)NN, C10H25N4PS

41
C10H25N4PS
H -2.99 3.34 -2.26
C 1.76 -0.22 2.04
C -1.88 0.15 1.49
H 1.73 -3.81 0.75
N -2.45 2.58 -2.66
N 0.72 -1.55 -1.66
H -3.06 2.10 -3.30
H -1.54 0.43 2.49
H 2.12 -0.39 -0.68
H -2.30 -0.86 1.56
H -2.70 2.15 1.31
C 1.23 0.22 3.40
H 2.03 0.64 4.01
H 1.83 -0.50 -3.08
N 2.60 -2.37 -0.39
C 1.44 -1.51 -2.93
H 0.30 -2.47 -1.55
H -0.39 3.00 -1.35
H 3.21 -2.14 0.40
S -3.47 1.03 -0.66
N 1.99 -3.65 -0.21
H 0.46 0.98 3.30
H -1.53 0.84 -2.08
C 1.57 -1.33 -0.52
H 2.13 0.64 1.48
H -3.90 0.91 1.62
H -1.56 3.10 -0.05
C -0.12 1.46 0.13
C -2.01 1.69 -1.60
C -0.71 0.10 0.50
H 0.21 1.98 1.03
C -1.02 2.40 -0.69
H 0.74 -1.72 -3.74
C -2.98 1.12 1.07
P 0.53 -1.18 1.04
H 2.61 -0.89 2.19
H 2.27 -2.21 -2.98
H -1.09 -0.36 -0.42
H 0.78 1.27 -0.47
H 0.80 -0.63 3.95
H 2.67 -4.34 -0.49

Vibrational wavenumbers, cm⁻¹: 22, 41, 43, 70, 81, 90, 121, 131, 150, 161, 179, 195, 231, 238, 247, 262, 272, 292, 297, 305, 321, 325, 348, 366, 398, 427, 446, 474, 534, 619, 640, 672, 698, 740, 750, 757, 805, 809, 845, 856, 884, 889, 947, 952, 953, 976, 1001, 1003, 1015, 1041, 1047, 1061, 1081, 1115, 1134, 1136, 1151, 1159, 1164, 1203, 1214, 1220, 1228, 1251, 1271, 1280, 1286, 1290, 1303, 1315, 1333, 1342, 1350, 1362, 1386, 1394, 1414, 1438, 1450, 1465, 1467, 1474, 1483, 1488, 1494, 1507, 1509, 1513, 1520, 1532, 1660, 1665, 3016, 3017, 3022, 3026, 3028, 3037, 3047, 3055, 3062, 3063, 3067, 3070, 3078, 3085, 3094, 3110, 3112, 3117, 3120, 3455, 3468, 3491, 3508, 3576, 3594
Zero-point energy: 9.943 eV
Entropy at 298.15 K (vibrations below 60 cm^-1 counted as 60): 602.3 J/(mol K)
Rotational constants (GHz): 0.575, 0.277, 0.222

### CC[P@@](CC(=O)Oc1ccccc1)C(F)(F)c1nnc(Cl)c(F)n1, C14H12ClF3N3O2P

36
C14H12ClF3N3O2P
H 0.45 2.43 -2.10
C 0.41 -3.38 -2.85
H -2.01 2.33 -0.67
N 1.10 -1.27 2.29
C -1.31 0.40 -0.13
H 2.11 2.65 0.48
C -1.62 1.83 0.21
C 1.26 2.27 -0.09
C 0.63 -1.63 -1.20
H 1.11 -1.21 -0.33
Cl 0.11 -3.57 2.98
C 1.04 -2.85 -1.72
O -0.81 0.31 -1.38
N 1.08 0.06 2.19
C -0.93 -1.11 3.48
H 0.73 -4.33 -3.24
C 0.11 -1.87 2.90
H 1.84 -3.39 -1.24
H 1.32 1.19 -0.06
O -1.47 -0.55 0.60
N -0.96 0.18 3.42
F -1.90 -1.73 4.12
C 0.07 0.71 2.74
H 1.26 3.90 -1.53
H -2.38 1.85 0.99
H 2.21 2.49 -2.01
H -1.84 -0.90 -3.40
C -0.41 -0.95 -1.83
C 0.07 2.21 2.54
H -1.11 -3.09 -4.33
P -0.21 2.91 0.80
F -0.88 2.75 3.33
C -0.62 -2.69 -3.46
C -1.04 -1.46 -2.95
C 1.29 2.81 -1.52
F 1.27 2.71 2.95

Vibrational wavenumbers, cm⁻¹: 17, 27, 42, 45, 50, 54, 86, 108, 119, 123, 135, 149, 157, 172, 205, 236, 239, 271, 278, 289, 301, 322, 354, 372, 407, 410, 419, 428, 465, 499, 505, 520, 560, 589, 601, 622, 628, 683, 701, 712, 719, 726, 749, 762, 798, 803, 822, 845, 870, 920, 920, 958, 985, 997, 1006, 1021, 1028, 1044, 1044, 1061, 1094, 1097, 1126, 1146, 1160, 1162, 1172, 1186, 1228, 1231, 1266, 1280, 1282, 1292, 1324, 1349, 1402, 1417, 1447, 1453, 1464, 1490, 1505, 1517, 1529, 1561, 1610, 1642, 1650, 1794, 3043, 3062, 3071, 3113, 3124, 3132, 3132, 3188, 3197, 3206, 3212, 3216
Zero-point energy: 6.791 eV
Entropy at 298.15 K (vibrations below 60 cm^-1 counted as 60): 661.1 J/(mol K)
Rotational constants (GHz): 0.246, 0.201, 0.132

### CC[P@@](CC=O)OC(=O)c1nc(Cl)c(Cl)c(C(F)F)n1, C10H9Cl2F2N2O3P

29
C10H9Cl2F2N2O3P
N 1.94 -0.79 1.53
O 2.00 0.62 -0.83
C -0.87 2.90 -0.45
O -0.47 2.52 0.63
H 3.82 -0.82 3.07
H -1.94 -0.55 -4.22
F 3.61 -2.72 3.65
C -2.42 -0.35 -3.26
H -3.50 -0.42 -3.41
C -0.32 -2.22 2.00
O -0.18 0.16 -1.15
C 0.98 0.07 -0.50
P -0.22 1.14 -2.52
C 1.85 -1.53 2.63
N -0.25 -1.48 0.92
Cl 0.61 -3.24 4.34
Cl -1.76 -3.12 2.25
H -1.89 3.29 -0.56
H -2.32 1.81 -3.41
C 0.88 -0.80 0.73
C 3.08 -1.48 3.51
H -0.37 3.54 -2.44
C -2.03 1.02 -2.71
H 1.00 2.93 -1.47
H -2.13 -1.14 -2.56
C -0.06 2.80 -1.70
F 2.76 -1.03 4.75
C 0.72 -2.29 2.94
H -2.53 1.20 -1.76

Vibrational wavenumbers, cm⁻¹: 10, 21, 46, 51, 60, 67, 78, 83, 114, 139, 144, 156, 175, 184, 206, 218, 236, 256, 263, 288, 305, 334, 364, 369, 404, 438, 505, 514, 571, 589, 603, 649, 652, 679, 709, 746, 778, 781, 808, 831, 868, 912, 955, 958, 992, 1012, 1030, 1070, 1093, 1117, 1156, 1195, 1206, 1220, 1231, 1274, 1294, 1326, 1364, 1392, 1415, 1418, 1419, 1447, 1452, 1456, 1506, 1516, 1573, 1588, 1758, 1792, 2938, 3033, 3043, 3059, 3092, 3122, 3127, 3134, 3135
Zero-point energy: 5.152 eV
Entropy at 298.15 K (vibrations below 60 cm^-1 counted as 60): 638.6 J/(mol K)
Rotational constants (GHz): 0.448, 0.142, 0.121

### CC[P@@](CCOc1ccccc1)[C@@H]1[C@@H](OC)[C@H](SC)[C@H]1B(O)O, C16H26BO4PS

49
C16H26BO4PS
C 3.70 2.99 3.54
C 0.98 -2.29 1.48
H 2.05 0.04 -0.03
O -4.39 -2.29 -1.84
H 1.02 1.02 4.16
H -1.57 -1.73 -2.57
C -1.39 2.03 -2.44
S -1.55 -4.10 -1.05
H -0.04 3.64 -3.02
H -0.79 -4.91 1.11
H -2.55 -4.62 1.08
H -1.87 -6.03 0.27
H -2.25 1.51 -2.85
C 1.81 1.51 3.61
C 2.91 1.94 1.52
H 2.61 2.51 5.34
C 3.81 2.79 2.18
C 2.69 2.35 4.27
C -0.90 3.10 -3.42
B -3.56 -1.20 -1.79
H -1.58 0.23 -0.21
H 0.49 -1.89 -0.97
H -5.06 0.00 -1.94
P -0.10 0.75 -2.11
H -3.90 -3.12 -1.77
H 4.58 3.27 1.60
O 0.16 -1.26 0.96
H 4.40 3.64 4.04
C -1.70 -4.99 0.51
H 2.77 0.75 -1.48
H -1.71 2.48 -1.50
C 0.93 1.69 -0.89
H 1.18 2.64 -1.36
H 0.40 -3.20 1.67
C -2.01 -1.39 -1.63
C -1.58 -2.39 -0.51
H -0.60 2.66 -4.37
C 1.90 1.30 2.24
C -0.31 -1.52 -0.32
H -1.68 3.83 -3.61
H 1.19 0.65 1.75
H -2.22 -2.29 0.37
O -4.11 0.04 -1.85
H 0.35 1.90 0.01
C -1.06 -0.34 -0.98
C 2.23 0.98 -0.56
O 3.12 1.80 0.18
H 1.79 -2.53 0.79
H 1.39 -1.94 2.42

Vibrational wavenumbers, cm⁻¹: 14, 24, 28, 42, 45, 54, 67, 70, 76, 90, 99, 111, 114, 135, 142, 155, 172, 183, 203, 216, 221, 241, 256, 272, 286, 299, 319, 347, 355, 393, 406, 424, 458, 497, 521, 532, 566, 571, 583, 622, 653, 677, 686, 709, 717, 737, 744, 766, 770, 781, 804, 822, 849, 902, 915, 963, 973, 984, 986, 994, 997, 998, 1001, 1004, 1013, 1030, 1042, 1048, 1056, 1057, 1069, 1080, 1085, 1100, 1107, 1114, 1159, 1162, 1169, 1177, 1183, 1200, 1223, 1228, 1234, 1244, 1271, 1274, 1278, 1291, 1297, 1305, 1322, 1350, 1358, 1364, 1394, 1409, 1416, 1418, 1434, 1463, 1470, 1474, 1484, 1489, 1490, 1500, 1506, 1512, 1513, 1522, 1535, 1636, 1650, 2986, 3005, 3007, 3030, 3035, 3038, 3039, 3046, 3049, 3055, 3073, 3087, 3090, 3112, 3116, 3117, 3138, 3140, 3147, 3178, 3186, 3202, 3209, 3213, 3767, 3842
Zero-point energy: 11.081 eV
Entropy at 298.15 K (vibrations below 60 cm^-1 counted as 60): 737.5 J/(mol K)
Rotational constants (GHz): 0.296, 0.127, 0.100

### CC[P@@](CCl)c1cc(O)c(Cl)c(/C=C/NC(C)=O)c1, C13H16Cl2NO2P

35
C13H16Cl2NO2P
C -0.42 2.58 -0.07
H 1.20 3.71 -2.10
H -0.22 3.58 -0.42
C -0.73 -2.47 0.94
C -1.02 -0.02 0.86
P 2.18 1.79 -0.94
C 2.76 3.13 0.20
C -1.36 -1.35 1.35
H 2.09 3.98 0.24
C 1.77 2.83 -2.40
H 1.59 1.16 -3.77
H -2.16 -1.44 2.06
O 0.45 -4.82 0.10
H -1.75 -3.83 2.12
C 0.21 0.28 0.28
H -1.79 -6.06 2.13
Cl -3.51 0.79 1.68
H -0.07 -6.44 2.33
H 0.06 1.67 -3.06
H 0.81 2.63 -4.33
H 0.96 -0.50 0.20
C -0.40 -4.87 0.96
H -0.90 -6.92 0.86
O -2.53 3.35 0.63
H -3.33 3.02 1.05
C 1.01 2.02 -3.45
H 0.05 -2.48 0.19
C -1.65 2.33 0.52
C -1.94 1.04 0.98
N -1.04 -3.73 1.42
Cl 4.35 3.75 -0.35
C 0.52 1.55 -0.19
H 2.72 3.18 -2.80
H 2.90 2.73 1.20
C -0.83 -6.15 1.62

Vibrational wavenumbers, cm⁻¹: 12, 21, 26, 39, 44, 55, 66, 82, 100, 122, 144, 156, 174, 190, 208, 211, 228, 245, 290, 298, 313, 340, 351, 367, 398, 439, 464, 508, 516, 563, 582, 588, 601, 620, 648, 668, 695, 716, 734, 759, 776, 831, 845, 875, 901, 907, 973, 992, 996, 1006, 1014, 1040, 1058, 1060, 1062, 1135, 1149, 1213, 1222, 1223, 1250, 1266, 1282, 1294, 1309, 1322, 1329, 1355, 1407, 1417, 1445, 1451, 1471, 1477, 1492, 1499, 1507, 1511, 1539, 1614, 1630, 1707, 1772, 3034, 3038, 3057, 3072, 3086, 3115, 3117, 3135, 3146, 3161, 3171, 3186, 3190, 3222, 3642, 3766
Zero-point energy: 7.336 eV
Entropy at 298.15 K (vibrations below 60 cm^-1 counted as 60): 652.4 J/(mol K)
Rotational constants (GHz): 0.310, 0.138, 0.106